Bond lengths and angles, calculated (isolated molecules, atoms numbered as in the SMILES, hydrogens last)

**C#C[C@H]1C[C@@H]1C=O**

| bond | length (Å) |
| --- | --- |
| C1#C2 | 1.206 |
| C2-C3 | 1.437 |
| C3-C4 | 1.492 |
| C4-C5 | 1.508 |
| C5-C6 | 1.479 |
| C6=O7 | 1.210 |
| C5-C3 | 1.527 |

| angle | value (degrees) |
| --- | --- |
| C1-C2-C3 | 179.2 |
| C2-C3-C4 | 119.9 |
| C2-C3-C5 | 118.0 |
| C4-C3-C5 | 59.9 |
| C3-C4-C5 | 61.2 |
| C4-C5-C6 | 117.3 |
| C4-C5-C3 | 58.9 |
| C6-C5-C3 | 115.9 |
| C5-C6-O7 | 123.3 |

**N#CCC(N)=O**

| bond | length (Å) |
| --- | --- |
| N1#C2 | 1.156 |
| C2-C3 | 1.458 |
| C3-C4 | 1.531 |
| C4-N5 | 1.350 |
| C4=O6 | 1.211 |

| angle | value (degrees) |
| --- | --- |
| N1-C2-C3 | 176.3 |
| C2-C3-C4 | 114.9 |
| C3-C4-N5 | 116.5 |
| C3-C4-O6 | 119.2 |
| N5-C4-O6 | 124.2 |

**OCc1ccccc1/C=N/c1ccccn1**

| bond | length (Å) |
| --- | --- |
| O1-C2 | 1.412 |
| C2-C3 | 1.509 |
| C3:C4 | 1.391 |
| C4:C5 | 1.392 |
| C5:C6 | 1.388 |
| C6:C7 | 1.387 |
| C7:C8 | 1.399 |
| C8-C9 | 1.462 |
| C9=N10 | 1.282 |
| N10-C11 | 1.414 |
| C11:C12 | 1.395 |
| C12:C13 | 1.386 |
| C13:C14 | 1.389 |
| C14:C15 | 1.390 |
| C15:N16 | 1.333 |
| C8:C3 | 1.412 |
| N16:C11 | 1.333 |

| angle | value (degrees) |
| --- | --- |
| O1-C2-C3 | 113.2 |
| C2-C3-C4 | 118.7 |
| C2-C3-C8 | 123.1 |
| C4-C3-C8 | 118.2 |
| C3-C4-C5 | 121.9 |
| C4-C5-C6 | 119.8 |
| C5-C6-C7 | 119.2 |
| C6-C7-C8 | 121.5 |
| C7-C8-C9 | 115.4 |
| C7-C8-C3 | 119.5 |
| C9-C8-C3 | 125.1 |
| C8-C9-N10 | 124.4 |
| C9-N10-C11 | 117.9 |
| N10-C11-C12 | 116.8 |

**COc1ccc(CC(=O)NCOC(F)(F)F)cc1**

| bond | length (Å) |
| --- | --- |
| C1-O2 | 1.415 |
| O2-C3 | 1.357 |
| C3:C4 | 1.391 |
| C4:C5 | 1.396 |
| C5:C6 | 1.388 |
| C6-C7 | 1.502 |
| C7-C8 | 1.522 |
| C8=O9 | 1.213 |
| C8-N10 | 1.371 |
| N10-C11 | 1.417 |
| C11-O12 | 1.447 |
| O12-C13 | 1.335 |
| C13-F14 | 1.340 |
| C13-F15 | 1.345 |
| C13-F16 | 1.318 |
| C6:C17 | 1.401 |
| C17:C18 | 1.382 |
| C18:C3 | 1.398 |

| angle | value (degrees) |
| --- | --- |
| C1-O2-C3 | 116.9 |
| O2-C3-C4 | 124.5 |
| O2-C3-C18 | 115.8 |
| C4-C3-C18 | 119.7 |
| C3-C4-C5 | 119.4 |
| C4-C5-C6 | 121.6 |
| C5-C6-C7 | 121.6 |
| C5-C6-C17 | 118.0 |
| C7-C6-C17 | 120.4 |
| C6-C7-C8 | 115.8 |
| C7-C8-O9 | 121.8 |
| C7-C8-N10 | 115.6 |
| O9-C8-N10 | 122.6 |
| C8-N10-C11 | 120.7 |